Geometry and vibrations, calculated (gas phase, Å, at the energy minimum):

**CN(/C=C\N)Cc1ccncc1, C9H13N3**

Vibrational wavenumbers, cm⁻¹: 26, 52, 75, 120, 165, 221, 239, 264, 327, 374, 386, 392, 425, 491, 556, 596, 676, 697, 708, 742, 748, 810, 845, 895, 904, 914, 980, 1005, 1008, 1010, 1040, 1085, 1088, 1104, 1151, 1177, 1186, 1226, 1243, 1262, 1281, 1300, 1322, 1356, 1398, 1427, 1444, 1462, 1491, 1504, 1512, 1530, 1610, 1641, 1649, 1726, 2955, 2961, 3070, 3088, 3135, 3148, 3169, 3170, 3188, 3201, 3214, 3530, 3653
Zero-point energy: 5.787 eV
Entropy at 298.15 K (vibrations below 60 cm^-1 counted as 60): 444.7 J/(mol K)
Rotational constants (GHz): 1.959, 0.505, 0.476

25
CN(/C=C\N)Cc1ccncc1 C9H13N3
H -0.785 -2.356 0.200
N 3.222 0.703 -2.048
H -2.742 0.986 -0.862
C 1.070 -0.164 -1.409
H 0.299 -0.529 1.503
C 3.273 1.311 -0.860
H 2.091 -0.503 -3.266
H -1.463 -3.616 1.059
H 0.032 1.213 1.501
N -1.163 -2.656 1.087
H 4.163 1.896 -0.665
N -1.264 0.057 0.279
H 2.372 1.755 1.035
C -2.177 -0.481 1.227
C 1.132 0.471 -0.173
C 2.268 1.230 0.095
H -1.104 1.588 -1.136
H 0.201 -0.749 -1.677
H -2.790 -2.160 2.331
C -1.801 1.238 -0.378
H -1.979 2.057 0.334
H -2.907 0.181 1.680
C -2.123 -1.772 1.577
C 0.048 0.318 0.863
C 2.126 -0.018 -2.299

**CN[C@]1(SC[C@H]2CCCc3cccc(N)c32)CNc2ncnnc21, C17H22N6S**

Vibrational wavenumbers, cm⁻¹: 34, 42, 59, 82, 95, 105, 107, 128, 160, 177, 179, 202, 213, 226, 243, 286, 305, 314, 329, 336, 360, 373, 392, 410, 454, 462, 467, 480, 503, 527, 532, 539, 545, 568, 573, 615, 616, 686, 694, 711, 726, 775, 783, 789, 799, 826, 831, 838, 852, 862, 889, 907, 922, 935, 958, 974, 976, 978, 1020, 1035, 1046, 1048, 1065, 1082, 1090, 1107, 1115, 1151, 1154, 1165, 1170, 1185, 1199, 1202, 1210, 1234, 1238, 1251, 1256, 1274, 1280, 1302, 1304, 1317, 1342, 1351, 1358, 1375, 1376, 1383, 1403, 1406, 1437, 1454, 1464, 1481, 1493, 1496, 1497, 1504, 1506, 1513, 1516, 1537, 1544, 1625, 1635, 1648, 1661, 1689, 3009, 3014, 3028, 3034, 3039, 3062, 3073, 3076, 3079, 3082, 3086, 3118, 3122, 3135, 3165, 3174, 3197, 3205, 3439, 3480, 3598, 3648
Zero-point energy: 10.465 eV
Entropy at 298.15 K (vibrations below 60 cm^-1 counted as 60): 618.9 J/(mol K)
Rotational constants (GHz): 0.394, 0.151, 0.150

46
CN[C@]1(SC[C@H]2CCCc3cccc(N)c32)CNc2ncnnc21 C17H22N6S
H -2.079 3.294 4.255
H 2.968 -3.625 -0.914
H 0.106 -3.266 1.294
N 2.380 0.371 -0.846
H 1.374 0.987 0.895
H 1.621 1.261 2.505
S -0.250 -1.955 -1.171
C 2.837 -1.248 -2.525
C 2.260 -0.840 -1.295
C -0.603 2.204 3.152
H -3.468 3.071 -0.505
H -3.993 1.148 -1.867
C -2.494 2.089 1.108
H 1.592 -4.178 1.010
C 1.554 -2.010 -0.665
C -1.876 0.984 -1.475
N 3.476 -0.413 -3.309
H -0.435 -0.979 0.994
H 3.129 -3.076 -3.420
C 1.194 -3.243 1.406
H -1.974 -1.148 0.181
N 2.622 -2.566 -2.718
N 1.823 -2.117 0.731
H 1.401 -3.956 -1.699
C -1.250 1.474 0.929
C -2.786 2.740 2.308
H 4.014 1.586 -3.383
N 3.039 1.269 -1.636
N 0.960 0.926 1.821
H 1.612 -1.242 1.201
C -3.527 2.105 0.006
C -0.292 1.551 1.960
H -1.629 1.964 -1.891
H 1.445 -3.194 2.462
C 2.144 -3.192 -1.484
C -0.925 0.681 -0.320
C 3.514 0.837 -2.787
H -3.754 3.207 2.434
C -3.327 0.998 -1.016
C -1.848 2.791 3.327
H 0.085 0.932 -0.645
H -3.594 0.035 -0.575
H 0.140 2.254 3.938
H -1.717 0.251 -2.268
C -0.945 -0.812 0.047
H -4.523 2.051 0.449

**CN[C@]1(SC[C@@H]2CCCc3cccc(N)c32)CNc2ncnnc21, C17H22N6S**

Vibrational wavenumbers, cm⁻¹: 24, 33, 50, 66, 78, 91, 101, 145, 152, 160, 182, 188, 214, 224, 233, 276, 296, 317, 324, 325, 348, 375, 393, 420, 426, 430, 461, 484, 490, 525, 535, 550, 558, 571, 573, 608, 613, 650, 684, 693, 706, 724, 740, 771, 799, 802, 816, 834, 848, 865, 885, 915, 925, 931, 965, 975, 976, 979, 1024, 1034, 1042, 1050, 1067, 1069, 1092, 1103, 1111, 1147, 1156, 1161, 1166, 1186, 1191, 1203, 1210, 1213, 1239, 1253, 1257, 1267, 1281, 1302, 1307, 1330, 1332, 1341, 1345, 1368, 1377, 1387, 1393, 1399, 1437, 1452, 1469, 1478, 1484, 1492, 1493, 1502, 1505, 1508, 1516, 1528, 1532, 1617, 1634, 1648, 1659, 1683, 2996, 3011, 3012, 3014, 3032, 3042, 3055, 3078, 3080, 3085, 3092, 3109, 3110, 3137, 3167, 3176, 3196, 3204, 3517, 3543, 3641, 3651
Zero-point energy: 10.434 eV
Entropy at 298.15 K (vibrations below 60 cm^-1 counted as 60): 628.1 J/(mol K)
Rotational constants (GHz): 0.413, 0.151, 0.128

46
CN[C@]1(SC[C@@H]2CCCc3cccc(N)c32)CNc2ncnnc21 C17H22N6S
C -2.077 -0.414 -1.752
H 3.437 -0.428 -4.637
C -1.520 2.431 1.415
C 0.646 -0.216 2.971
H -2.304 -1.449 -1.476
C -0.692 -0.039 -1.192
H -1.171 -0.620 5.578
H -0.735 0.986 -0.815
C -1.089 -1.208 -3.872
H -1.200 3.295 0.837
H -1.259 -2.240 -3.547
C 0.434 -0.108 -2.204
H -1.999 0.716 -3.591
C 1.677 0.472 -1.879
H -1.368 1.499 4.154
C 0.394 -0.762 4.254
H 0.666 -0.802 0.366
C 0.277 -0.733 -3.447
H -2.215 1.849 0.811
H 3.304 -1.955 4.757
C -0.343 -0.964 -0.014
H 0.359 2.145 2.195
H -2.525 0.287 3.556
S -1.482 -0.841 1.391
C -0.617 0.395 2.434
N -0.882 -0.510 4.622
C -2.161 -0.315 -3.265
C 2.753 0.331 -2.759
H 2.780 1.263 -0.380
H -1.141 -1.207 -4.961
H -0.398 -2.001 -0.348
N 1.318 -1.392 4.937
H -2.840 0.201 -1.274
C 1.356 -0.846 -4.321
H -2.053 2.783 2.304
C -1.473 0.492 3.737
H -3.154 -0.615 -3.604
H 1.215 -1.323 -5.282
N -0.354 1.612 1.712
N 2.803 -0.905 3.096
H 3.708 0.770 -2.497
N 1.821 -0.246 2.415
H 1.172 1.130 0.010
N 1.839 1.252 -0.737
C 2.494 -1.435 4.265
C 2.596 -0.334 -3.964

**COC(=O)[C@H]([C@H](C)[C@H]1CCCO1)N(C)[C@H]1CN[C@H]2NCS[C@@H]2C1, C16H29N3O3S**

Vibrational wavenumbers, cm⁻¹: 22, 29, 43, 62, 67, 73, 86, 106, 126, 134, 144, 166, 174, 184, 199, 219, 222, 241, 248, 252, 278, 292, 308, 318, 347, 363, 366, 386, 427, 460, 474, 499, 510, 520, 532, 583, 596, 642, 689, 709, 720, 753, 801, 822, 846, 862, 869, 882, 891, 899, 916, 923, 946, 949, 958, 964, 987, 996, 1022, 1037, 1049, 1059, 1073, 1088, 1106, 1113, 1115, 1125, 1130, 1147, 1151, 1158, 1182, 1183, 1190, 1193, 1204, 1205, 1222, 1224, 1232, 1239, 1264, 1268, 1270, 1288, 1292, 1306, 1318, 1323, 1330, 1338, 1343, 1355, 1358, 1374, 1383, 1386, 1388, 1393, 1405, 1412, 1416, 1421, 1467, 1470, 1475, 1487, 1492, 1495, 1495, 1499, 1501, 1506, 1507, 1507, 1509, 1518, 1525, 1532, 1776, 2918, 2953, 2978, 3014, 3031, 3032, 3034, 3047, 3048, 3050, 3058, 3060, 3067, 3081, 3099, 3103, 3108, 3108, 3113, 3115, 3129, 3130, 3139, 3141, 3150, 3152, 3176, 3500, 3557
Zero-point energy: 12.461 eV
Entropy at 298.15 K (vibrations below 60 cm^-1 counted as 60): 671.4 J/(mol K)
Rotational constants (GHz): 0.461, 0.122, 0.120

52
COC(=O)[C@H]([C@H](C)[C@H]1CCCO1)N(C)[C@H]1CN[C@H]2NCS[C@@H]2C1 C16H29N3O3S
C 2.641 0.527 1.706
C 1.448 1.317 3.681
H 1.984 -1.504 -1.584
H -2.678 -2.096 2.181
O -2.462 -0.817 -2.157
H -2.788 -2.888 0.584
C 2.148 -1.172 -0.564
H 0.525 1.825 -2.539
C 0.816 0.849 -2.931
C 0.882 2.273 2.637
H -1.792 1.026 -2.660
H 2.425 2.699 4.751
S -0.307 3.286 3.554
N 2.673 0.758 3.158
H -1.876 0.519 -4.969
H 2.895 -0.098 3.644
H 1.700 2.915 2.305
H -0.277 2.103 5.672
C -2.121 -2.444 1.318
C 0.331 1.481 1.455
C -2.852 -1.353 -4.376
H 0.618 3.631 5.804
C -0.088 -0.237 -2.362
H 0.736 0.883 -4.017
H 1.990 -2.038 0.092
O -1.496 -1.281 0.767
H 3.184 -0.851 -0.481
C -0.728 -1.519 -0.308
C 0.440 2.758 5.185
C 1.227 0.254 1.175
H -0.700 0.593 -0.494
C -1.685 -0.361 -4.359
H -2.001 -2.699 -2.894
C -1.515 -0.011 -2.867
H -3.799 -0.831 -4.506
H -2.758 -2.104 -5.157
C -2.781 -1.936 -2.976
H -1.374 -3.177 1.610
O -0.507 -2.628 -0.732
N 1.666 2.046 4.916
H 0.313 2.114 0.567
H 0.240 -1.219 -2.715
N 1.256 -0.056 -0.259
H -0.690 1.163 1.668
H -0.777 -0.835 -4.734
H 0.677 0.563 3.896
H 1.857 0.687 -2.665
H 3.051 1.391 1.178
H -3.721 -2.348 -2.615
H 0.834 -0.605 1.745
C -0.086 -0.240 -0.831
H 3.301 -0.312 1.506

**COC(=O)[C@H]([C@H](C)[C@H]1CCCO1)N(C)[C@@H]1CN[C@@H]2NCS[C@H]2C1, C16H29N3O3S**

Vibrational wavenumbers, cm⁻¹: 19, 28, 38, 57, 70, 73, 82, 102, 114, 126, 142, 161, 165, 200, 211, 226, 232, 242, 249, 280, 284, 298, 322, 337, 378, 382, 392, 424, 443, 452, 482, 492, 510, 541, 569, 588, 595, 681, 686, 702, 711, 774, 805, 827, 834, 853, 856, 874, 886, 912, 916, 919, 923, 948, 953, 960, 970, 995, 1008, 1025, 1042, 1055, 1060, 1094, 1100, 1105, 1108, 1127, 1130, 1130, 1146, 1156, 1163, 1183, 1186, 1192, 1199, 1215, 1219, 1221, 1226, 1236, 1253, 1268, 1280, 1290, 1297, 1307, 1314, 1315, 1328, 1343, 1345, 1353, 1363, 1367, 1371, 1377, 1385, 1387, 1397, 1404, 1410, 1414, 1467, 1475, 1477, 1491, 1492, 1494, 1498, 1501, 1503, 1506, 1508, 1510, 1513, 1518, 1530, 1531, 1782, 2961, 2975, 2994, 3012, 3023, 3029, 3040, 3050, 3051, 3056, 3058, 3060, 3067, 3084, 3090, 3097, 3101, 3112, 3114, 3116, 3128, 3133, 3136, 3142, 3147, 3151, 3172, 3473, 3487
Zero-point energy: 12.463 eV
Entropy at 298.15 K (vibrations below 60 cm^-1 counted as 60): 667.6 J/(mol K)
Rotational constants (GHz): 0.495, 0.129, 0.117

52
COC(=O)[C@H]([C@H](C)[C@H]1CCCO1)N(C)[C@@H]1CN[C@@H]2NCS[C@H]2C1 C16H29N3O3S
C -3.943 -1.543 -0.597
H 2.470 -0.219 0.498
N 4.834 -0.045 -0.755
H 6.026 1.027 -2.108
C -3.664 0.443 2.672
H -4.246 -1.991 0.347
C -3.421 1.698 3.489
H 2.169 -2.937 -0.505
H 1.157 -2.222 0.717
C 3.671 -0.887 -0.975
N 0.207 -0.188 -0.927
C 0.862 -1.452 -1.307
H -1.179 -0.318 -2.553
C -0.589 -0.262 0.305
C -1.752 -1.231 0.131
H -4.743 -0.939 -1.010
C 1.766 -1.237 -2.535
H -1.849 1.494 0.259
H 0.040 -0.717 1.069
C 1.742 -1.990 -0.169
H -0.570 0.744 2.899
H 1.015 1.729 1.316
C -0.526 0.401 -2.042
H 2.197 -2.201 -2.815
H -4.259 -0.314 3.177
C -2.159 2.248 2.822
H -4.254 2.397 3.463
H -4.131 0.683 1.709
H 1.203 -0.885 -3.397
C 5.465 0.100 -2.048
C 0.153 2.109 0.763
H -3.660 -2.333 -1.288
N 2.856 -1.110 0.197
H 0.470 2.287 -0.261
H -1.149 1.216 -1.685
O -2.850 -0.646 -0.383
O -1.666 -2.418 0.320
C 2.880 -0.283 -2.143
H 2.439 0.655 -1.798
S 4.147 0.074 -3.382
H -0.132 3.063 1.208
H -2.427 2.899 1.988
H 0.170 0.812 -2.770
O -2.365 -0.096 2.470
C -1.447 0.989 2.293
H 0.115 -2.222 -1.552
H 4.517 0.864 -0.435
C -1.001 1.117 0.835
H 4.043 -1.866 -1.300
H 6.126 -0.742 -2.236
H -3.223 1.426 4.525
H -1.534 2.819 3.504

**COC(=O)[C@H]([C@H](C)[C@@H]1CCCO1)N(C)[C@H]1CN[C@H]2NCS[C@H]2C1, C16H29N3O3S**

Vibrational wavenumbers, cm⁻¹: 20, 28, 36, 62, 68, 78, 96, 106, 120, 149, 155, 174, 176, 189, 203, 209, 216, 240, 242, 250, 272, 296, 299, 334, 353, 368, 383, 412, 428, 453, 458, 485, 521, 563, 568, 576, 631, 662, 674, 687, 728, 737, 788, 814, 835, 841, 873, 886, 892, 909, 916, 918, 940, 943, 950, 958, 975, 1003, 1013, 1029, 1039, 1046, 1061, 1072, 1100, 1108, 1110, 1123, 1129, 1135, 1151, 1154, 1169, 1183, 1188, 1197, 1201, 1203, 1218, 1220, 1228, 1228, 1255, 1269, 1271, 1282, 1289, 1304, 1314, 1316, 1326, 1342, 1343, 1361, 1369, 1372, 1380, 1382, 1393, 1396, 1411, 1418, 1427, 1432, 1468, 1474, 1474, 1491, 1494, 1495, 1498, 1501, 1504, 1506, 1508, 1508, 1511, 1520, 1528, 1538, 1792, 2927, 2953, 2990, 2996, 3019, 3031, 3037, 3052, 3054, 3056, 3060, 3060, 3078, 3086, 3095, 3095, 3106, 3112, 3118, 3119, 3126, 3138, 3139, 3142, 3148, 3157, 3173, 3503, 3558
Zero-point energy: 12.463 eV
Entropy at 298.15 K (vibrations below 60 cm^-1 counted as 60): 667.1 J/(mol K)
Rotational constants (GHz): 0.370, 0.148, 0.138

52
COC(=O)[C@H]([C@H](C)[C@@H]1CCCO1)N(C)[C@H]1CN[C@H]2NCS[C@H]2C1 C16H29N3O3S
O -2.011 -2.401 -0.547
C -2.360 1.936 -0.974
C 3.984 -0.112 -1.246
H -3.310 2.469 -0.910
C -2.866 1.071 3.373
H 6.007 1.325 -0.077
H -2.224 1.375 4.197
C -1.338 -1.636 0.095
H 1.684 1.198 -0.135
H -2.012 -0.387 -2.611
H -0.453 -4.033 0.641
H 1.073 -1.601 -1.188
H 1.475 -0.595 -3.399
H -0.587 0.286 0.589
C 1.057 -0.501 -1.275
H -3.892 1.353 3.610
C 3.206 -0.321 0.060
C 1.883 -0.130 -2.505
C -2.454 1.663 2.029
S 4.102 0.681 1.279
C 1.745 0.109 -0.055
H -0.543 -0.078 -3.520
H -1.761 -0.789 3.212
H -1.729 -3.606 1.793
H -0.792 -1.647 -2.720
C -1.140 -0.161 -0.231
H -3.457 -1.020 3.687
C -3.129 0.705 1.050
H 3.495 1.856 -1.431
C -0.942 -0.565 -2.633
N 3.241 -0.634 -2.357
H -0.017 -3.561 2.309
N -0.316 -0.002 -1.436
C -0.706 -3.399 1.487
C -2.782 -0.418 3.081
C 4.966 1.639 -0.071
H -1.600 2.532 -0.469
H 4.927 -0.658 -1.178
H 3.765 -0.511 -3.211
H -3.166 -0.060 -0.922
H -4.165 1.031 0.899
H 1.817 0.960 -2.640
H -2.076 1.866 -2.020
H 3.269 -1.369 0.353
C -2.489 0.560 -0.331
H 1.252 -0.174 0.873
H 4.905 2.702 0.141
H -1.369 1.637 1.924
N 4.344 1.311 -1.328
O -0.572 -2.017 1.137
H -2.784 2.690 1.888
O -3.156 -0.567 1.710